Bonds broken and formed, computed (gas phase, 298.15 K, bond dissociation enthalpies in kJ/mol, from a machine-learned potential, ±1.9 kJ/mol):

C#CCC(C)N + BrBr → Br + C#CCC(N)CBr
Broken: H-C in C#CCC(C)N 428.0, Br-Br in BrBr 192.5
Formed: H-Br in Br 364.7, C-Br in C#CCC(N)CBr 301.4
ΔH = 620.5 - 666.1 = -45.6 kJ/mol